Computed conformers (isolated molecules, atoms numbered as in the SMILES, hydrogens last, ±0.4 kJ/mol)

C#C[C@]1(S)C[C@H](Br)[C@](O)([C@H](O)B(O)O)[C@@H](C)N1

conformer: shape, relative energy (kJ/mol)
1: C2-C3-S4-H19 56°; C6-C8-O9-H23 -167°; C6-C8-C10-O11 -63°; C8-C10-O11-H25 -33°; C8-C10-B12-O13 -42°; C2 on C3 equatorial; S4 on C3 axial; Br7 on C6 equatorial; O9 on C8 equatorial; C10 on C8 axial; C16 on C15 axial; hydrogen bond O9-H···O13 1.90 Å; hydrogen bond O11-H···N17 1.94 Å; hydrogen bond O14-H···O11 2.09 Å, 0.0
2: C2-C3-S4-H19 74°; C6-C8-O9-H23 -69°; C6-C8-C10-O11 -175°; C8-C10-O11-H25 -58°; C8-C10-B12-O13 63°; C2 on C3 equatorial; S4 on C3 axial; Br7 on C6 equatorial; O9 on C8 equatorial; C10 on C8 axial; C16 on C15 axial; hydrogen bond O9-H···O13 2.25 Å, 26.7
3: C2-C3-S4-H19 -59°; C6-C8-O9-H23 -55°; C6-C8-C10-O11 -92°; C8-C10-O11-H25 -103°; C8-C10-B12-O13 92°; C2 on C3 equatorial; S4 on C3 axial; Br7 on C6 equatorial; O9 on C8 equatorial; C10 on C8 axial; C16 on C15 axial; hydrogen bond O11-H···O13 2.19 Å; hydrogen bond N17-H···O11 2.20 Å, 31.5
4: C2-C3-S4-H19 -60°; C6-C8-O9-H23 170°; C6-C8-C10-O11 -177°; C8-C10-O11-H25 -125°; C8-C10-B12-O13 -136°; C2 on C3 equatorial; S4 on C3 axial; Br7 on C6 equatorial; O9 on C8 equatorial; C10 on C8 axial; C16 on C15 axial; hydrogen bond O14-H···O9 2.11 Å, 37.9

C#C[C@]1(S)C[C@H](Br)[C@@](O)([C@H](O)B(O)O)[C@@H](C)N1

1: C2-C3-S4-H19 -60°; C6-C8-O9-H23 166°; C6-C8-C10-O11 -179°; C8-C10-O11-H25 -128°; C8-C10-B12-O13 -64°; C2 on C3 equatorial; S4 on C3 axial; Br7 on C6 equatorial; O9 on C8 axial; C10 on C8 equatorial; C16 on C15 axial; hydrogen bond O9-H···O11 2.21 Å; hydrogen bond O11-H···O14 2.13 Å, 0.0
2: C2-C3-S4-H19 -45°; C6-C8-O9-H23 20°; C6-C8-C10-O11 -44°; C8-C10-O11-H25 -70°; C8-C10-B12-O13 41°; hydrogen bond O13-H···O9 1.91 Å, 9.2
3: C2-C3-S4-H19 71°; C6-C8-O9-H23 81°; C6-C8-C10-O11 48°; C8-C10-O11-H25 -130°; C8-C10-B12-O13 -48°; C2 on C3 equatorial; S4 on C3 axial; Br7 on C6 equatorial; O9 on C8 axial; C10 on C8 equatorial; C16 on C15 axial; hydrogen bond O9-H···O13 1.96 Å; hydrogen bond O11-H···O14 2.07 Å, 14.8
4: C2-C3-S4-H19 -44°; C6-C8-O9-H23 77°; C6-C8-C10-O11 60°; C8-C10-O11-H25 -128°; C8-C10-B12-O13 125°; hydrogen bond O9-H···O14 2.09 Å; hydrogen bond O11-H···O13 2.11 Å, 16.3
5: C2-C3-S4-H19 -60°; C6-C8-O9-H23 62°; C6-C8-C10-O11 178°; C8-C10-O11-H25 -146°; C8-C10-B12-O13 137°; C2 on C3 equatorial; S4 on C3 axial; Br7 on C6 equatorial; O9 on C8 axial; C10 on C8 equatorial; C16 on C15 axial; hydrogen bond O11-H···O13 2.08 Å, 26.1

C#C[C@]1(S)CCC[C@](O)(C(=O)NS(=O)(=O)[C@@H]2CCCC[C@H]2SC)C1

1: C2-C3-S4-H26 -74°; C7-C8-O9-H33 72°; C7-C8-C10-O11 -70°; C8-C10-N12-S13 -169°; C10-N12-S13-O14 -176°; C2 on C3 equatorial; S4 on C3 axial; O9 on C8 axial; C10 on C8 equatorial; S13 on C16 equatorial; S22 on C21 equatorial, 0.0
2: C2-C3-S4-H26 162°; C7-C8-O9-H33 -123°; C7-C8-C10-O11 118°; C8-C10-N12-S13 -180°; C10-N12-S13-O14 50°; C2 on C3 equatorial; S4 on C3 axial; O9 on C8 axial; C10 on C8 equatorial; S13 on C16 equatorial; S22 on C21 equatorial; hydrogen bond O9-H···O11 1.92 Å, 2.9
3: C2-C3-S4-H26 51°; C7-C8-O9-H33 -67°; C7-C8-C10-O11 -1°; C8-C10-N12-S13 -166°; C10-N12-S13-O14 170°, 4.5
4: C2-C3-S4-H26 -76°; C7-C8-O9-H33 77°; C7-C8-C10-O11 -51°; C8-C10-N12-S13 159°; C10-N12-S13-O14 -26°; C2 on C3 equatorial; S4 on C3 axial; O9 on C8 axial; C10 on C8 equatorial; S13 on C16 equatorial; S22 on C21 equatorial, 6.9
5: C2-C3-S4-H26 55°; C7-C8-O9-H33 88°; C7-C8-C10-O11 -56°; C8-C10-N12-S13 162°; C10-N12-S13-O14 -28°; C2 on C3 equatorial; S4 on C3 axial; O9 on C8 axial; C10 on C8 equatorial; S13 on C16 axial; S22 on C21 axial; hydrogen bond N12-H···O9 1.99 Å, 10.8